A relaxed molecule, calculated positions (Å). Atoms in the order of the SMILES, hydrogens last

atom  x (Å)   y (Å)   z (Å)
C1    -3.968  -1.888  -3.919
O2    -2.575  -1.690  -4.062
C3    -1.948  -0.996  -3.075
C4    -0.573  -0.818  -3.238
C5    0.154   -0.128  -2.284
C6    -0.463  0.399   -1.146
C7    0.328   1.154   -0.132
C8    1.449   0.447   0.556
C9    1.494   1.265   1.807
N10   2.006   0.644   2.986
C11   3.018   1.192   3.717
C12   3.490   0.356   4.882
O13   3.515   2.270   3.450
C14   0.181   0.776   1.306
C15   -1.833  0.217   -1.001
C16   -2.583  -0.475  -1.953
H17   -4.194  -2.452  -3.011
H18   -4.280  -2.459  -4.785
H19   -4.502  -0.937  -3.896
H20   -0.098  -1.229  -4.117
H21   1.219   0.004   -2.419
H22   0.473   2.212   -0.350
H23   1.874   -0.520  0.358
H24   1.753   2.315   1.765
H25   1.674   -0.272  3.227
H26   4.465   -0.059  4.635
H27   3.611   1.002   5.746
H28   2.812   -0.459  5.127
H29   -0.518  0.100   1.766
H30   -2.335  0.623   -0.133
H31   -3.645  -0.595  -1.805

Bonds of each atom but hydrogen, with their lengths:
C1: O2 1.414, H17 1.093, H18 1.083, H19 1.091
O2: C1 1.414, C3 1.360
C3: O2 1.360, C4 1.396, C16 1.391
C4: C3 1.396, C5 1.384, H20 1.080
C5: C4 1.384, C6 1.398, H21 1.082
C6: C5 1.398, C7 1.491, C15 1.390
C7: C6 1.491, C8 1.493, C14 1.494, H22 1.090
C8: C7 1.493, C9 1.495, C14 1.509, H23 1.075
C9: C8 1.495, N10 1.428, C14 1.488, H24 1.082
N10: C9 1.428, C11 1.363, H25 1.004
C11: N10 1.363, C12 1.510, O13 1.217
C12: C11 1.510, H26 1.088, H27 1.086, H28 1.088
O13: C11 1.217
C14: C7 1.494, C8 1.509, C9 1.488, H29 1.076
C15: C6 1.390, C16 1.396, H30 1.082
C16: C3 1.391, C15 1.396, H31 1.079

Double bond: C11=O13
Aromatic bonds: C3:C4, C3:C16, C4:C5, C5:C6, C6:C15, C15:C16

C9 [C@H]: H24, N10, C14 anticlockwise seen from C8

SMILES: COc1ccc([C@@H]2[C@H]3[C@H](NC(C)=O)[C@@H]23)cc1